# Vibrations, computed (isolated molecules, harmonic)

## CC(C)N(Cc1ccccc1)C(=O)O, C11H15NO2

Harmonic vibrations (cm^-1): 37, 60, 68, 80, 109, 184, 211, 230, 247, 295, 320, 344, 411, 412, 435, 468, 478, 549, 562, 586, 627, 636, 713, 735, 784, 790, 829, 866, 900, 927, 936, 957, 963, 993, 1009, 1018, 1050, 1084, 1096, 1120, 1166, 1173, 1178, 1200, 1218, 1233, 1280, 1312, 1346, 1368, 1371, 1390, 1407, 1417, 1424, 1478, 1484, 1491, 1494, 1504, 1512, 1521, 1533, 1634, 1654, 1774, 3040, 3044, 3081, 3100, 3117, 3126, 3126, 3133, 3135, 3165, 3179, 3187, 3196, 3207, 3810
Zero-point energy: 647.9 kJ/mol
Entropy at 298.15 K (vibrations below 60 cm^-1 counted as 60): 481.3 J/(mol K)
Rotational constants (GHz): 1.093, 0.505, 0.424

## CC[C@@]1(NN)[C@@H](B(O)O)CN[C@@H]1[C@H](C)CBr, C9H21BBrN3O2

Harmonic vibrations (cm^-1): 30, 39, 59, 64, 108, 116, 119, 147, 170, 171, 193, 213, 222, 236, 242, 290, 294, 324, 350, 371, 384, 428, 452, 485, 520, 535, 566, 577, 620, 645, 696, 706, 757, 777, 804, 842, 851, 878, 905, 938, 958, 973, 980, 1001, 1006, 1018, 1038, 1042, 1071, 1078, 1102, 1136, 1146, 1158, 1168, 1172, 1207, 1223, 1236, 1261, 1266, 1274, 1310, 1317, 1335, 1352, 1367, 1374, 1382, 1396, 1404, 1413, 1420, 1423, 1451, 1478, 1491, 1502, 1507, 1514, 1518, 1528, 1539, 1700, 2979, 3022, 3037, 3046, 3048, 3057, 3060, 3062, 3086, 3101, 3116, 3119, 3135, 3138, 3176, 3441, 3513, 3562, 3567, 3846, 3891
Zero-point energy: 845.5 kJ/mol
Entropy at 298.15 K (vibrations below 60 cm^-1 counted as 60): 577.2 J/(mol K)
Rotational constants (GHz): 0.781, 0.187, 0.180

## COC(=O)[C@@]1(Cl)N[C@]1(Br)N(C)N, C5H9BrClN3O2

Harmonic vibrations (cm^-1): 46, 68, 92, 108, 135, 150, 159, 175, 197, 234, 238, 262, 315, 324, 363, 413, 437, 467, 513, 577, 655, 755, 782, 838, 917, 942, 979, 986, 1046, 1096, 1154, 1163, 1185, 1203, 1233, 1249, 1274, 1340, 1362, 1439, 1464, 1482, 1491, 1498, 1506, 1517, 1669, 1794, 3006, 3070, 3105, 3156, 3159, 3191, 3397, 3480, 3555
Zero-point energy: 409.2 kJ/mol
Entropy at 298.15 K (vibrations below 60 cm^-1 counted as 60): 491.1 J/(mol K)
Rotational constants (GHz): 0.760, 0.561, 0.399

## O=[N+]([O-])[C@@H](O)CC1CCC1, C6H11NO3

Harmonic vibrations (cm^-1): 50, 58, 86, 109, 170, 222, 255, 333, 365, 420, 435, 556, 615, 712, 737, 786, 807, 872, 906, 912, 940, 962, 984, 1003, 1081, 1129, 1149, 1184, 1206, 1219, 1260, 1265, 1269, 1275, 1289, 1306, 1334, 1382, 1400, 1417, 1431, 1483, 1486, 1492, 1519, 1622, 3032, 3048, 3057, 3072, 3073, 3090, 3116, 3120, 3137, 3138, 3776
Zero-point energy: 461.5 kJ/mol
Entropy at 298.15 K (vibrations below 60 cm^-1 counted as 60): 419.7 J/(mol K)
Rotational constants (GHz): 3.069, 0.648, 0.619

## O=S(=O)(Nc1c[nH]cn1)c1onnc1C(F)F, C6H5F2N5O3S

Harmonic vibrations (cm^-1): 26, 35, 44, 54, 107, 120, 134, 147, 206, 266, 280, 309, 338, 364, 417, 467, 483, 540, 553, 575, 589, 612, 654, 663, 682, 694, 750, 763, 797, 818, 847, 928, 948, 994, 1006, 1075, 1097, 1103, 1145, 1149, 1218, 1241, 1258, 1285, 1348, 1351, 1393, 1408, 1416, 1460, 1469, 1477, 1536, 1622, 1642, 3154, 3275, 3298, 3554, 3676
Zero-point energy: 364.0 kJ/mol
Entropy at 298.15 K (vibrations below 60 cm^-1 counted as 60): 511.7 J/(mol K)
Rotational constants (GHz): 0.510, 0.482, 0.355

## NS(=O)(=O)[C@@H]1CC[C@@H]2COCCC[C@@]2(C(F)(F)F)N1, C10H17F3N2O3S

Harmonic vibrations (cm^-1): 45, 56, 68, 92, 128, 150, 179, 197, 223, 228, 230, 266, 280, 301, 304, 339, 344, 365, 380, 417, 431, 459, 464, 480, 504, 523, 529, 555, 573, 594, 630, 633, 672, 716, 758, 808, 826, 850, 877, 912, 929, 938, 947, 981, 999, 1042, 1047, 1075, 1088, 1100, 1123, 1141, 1148, 1165, 1176, 1190, 1196, 1201, 1219, 1224, 1242, 1275, 1290, 1297, 1308, 1322, 1342, 1349, 1360, 1376, 1382, 1386, 1402, 1409, 1413, 1422, 1431, 1484, 1486, 1496, 1501, 1507, 1519, 1520, 1593, 2978, 2989, 3038, 3042, 3046, 3051, 3057, 3083, 3086, 3090, 3100, 3103, 3107, 3137, 3528, 3556, 3646
Zero-point energy: 766.0 kJ/mol
Entropy at 298.15 K (vibrations below 60 cm^-1 counted as 60): 549.8 J/(mol K)
Rotational constants (GHz): 0.559, 0.253, 0.229